Conformers of C[C@H](CF)[C@H]1C[C@@H](C(C)(C)C)OO1 (calculated, gas phase, atoms numbered as in the SMILES, hydrogens last, from a machine-learned potential, ±0.4 kJ/mol):

| conformer | shape | relative energy (kJ/mol) |
| --- | --- | --- |
| 1 | C1-C2-C3-F4 174°; C1-C2-C5-C6 -65°; C6-C7-C8-C9 60° | 0.0 |
| 2 | C1-C2-C3-F4 173°; C1-C2-C5-C6 -171°; C6-C7-C8-C9 180° | 0.8 |
| 3 | C1-C2-C3-F4 -48°; C1-C2-C5-C6 68°; C6-C7-C8-C9 62° | 2.2 |
| 4 | C1-C2-C3-F4 61°; C1-C2-C5-C6 66°; C6-C7-C8-C9 -180° | 3.4 |